Enthalpies of isomers of C9H17N7O2S (computed, gas phase, 298.15 K, ±1.2 kJ/mol)

isomer: enthalpy above the lowest of these (kJ/mol)
- NC[C@@H]1C[C@@H](OC(N)=O)C[C@H](NCn2ncnn2)S1: 0
- NC[C@@H]1C[C@H](OC(N)=O)C[C@H](NCn2ncnn2)S1: 4
- NC[C@@H]1C[C@H](OC(N)=O)C[C@@H](NCn2ncnn2)S1: 7
- NC[C@@H]1C[C@@H](OC(N)=O)C[C@@H](NCn2ncnn2)S1: 13